**Bond strengths of CCC(N)C(=O)O, calculated (isolated molecules, 298.15 K, some bonds left out, from a machine-learned potential, ±0.4 kcal/mol)**

{"bond": "C-C", "radicals_formed": "[CH2]C + N[CH]C(=O)O", "bond_dissociation_enthalpy_kcal_per_mol": 69.6}
{"bond": "C-H", "radicals_formed": "CC[C](N)C(=O)O + [H]", "bond_dissociation_enthalpy_kcal_per_mol": 78.7}
{"bond": "C-N", "radicals_formed": "CC[CH]C(=O)O + [NH2]", "bond_dissociation_enthalpy_kcal_per_mol": 80.2}
{"bond": "C-C", "radicals_formed": "CC[CH]N + O=[C]O", "bond_dissociation_enthalpy_kcal_per_mol": 86.1}
{"bond": "C-C", "radicals_formed": "[CH3] + [CH2]C(N)C(=O)O", "bond_dissociation_enthalpy_kcal_per_mol": 90.4}
{"bond": "C-H", "radicals_formed": "C[CH]C(N)C(=O)O + [H]", "bond_dissociation_enthalpy_kcal_per_mol": 98.7}
{"bond": "N-H", "radicals_formed": "CCC([NH])C(=O)O + [H]", "bond_dissociation_enthalpy_kcal_per_mol": 101.1}
{"bond": "C-H", "radicals_formed": "[CH2]CC(N)C(=O)O + [H]", "bond_dissociation_enthalpy_kcal_per_mol": 101.1}
{"bond": "C-O", "radicals_formed": "CCC(N)[C]=O + [OH]", "bond_dissociation_enthalpy_kcal_per_mol": 108.5}